Geometry of CC(C)[C@H]1CC[C@@H](c2ccc(Cl)cc2)C1=O, C14H17ClO (calculated, gas phase, Å, at the energy minimum):

33
C14H17ClO
C -0.99 -1.39 -1.36
C -2.21 -0.71 -0.74
C -3.20 -1.75 -0.21
C -1.83 0.28 0.36
C -1.11 -0.25 1.59
C -0.29 0.95 2.10
C 0.22 1.63 0.83
C 1.48 1.04 0.23
C 2.14 -0.06 0.77
C 3.29 -0.57 0.17
C 3.77 0.02 -0.99
Cl 5.20 -0.61 -1.74
C 3.13 1.12 -1.55
C 1.99 1.62 -0.94
C -0.93 1.40 -0.16
O -1.10 2.01 -1.18
H -0.49 -2.04 -0.64
H -0.26 -0.67 -1.73
H -1.29 -2.01 -2.20
H -2.70 -0.13 -1.53
H -2.74 -2.35 0.58
H -4.09 -1.27 0.20
H -3.51 -2.43 -1.01
H -2.75 0.79 0.68
H -0.44 -1.07 1.31
H -1.79 -0.63 2.35
H -0.96 1.64 2.62
H 0.50 0.67 2.80
H 0.36 2.70 0.95
H 1.78 -0.53 1.67
H 3.80 -1.42 0.59
H 3.52 1.57 -2.45
H 1.48 2.46 -1.38

Rotational constants (GHz): 0.880, 0.258, 0.244